Relaxed molecules, calculated positions (Å). Atoms in the order of the SMILES, hydrogens last

| atom | x (Å) | y (Å) | z (Å) |
| --- | --- | --- | --- |
| N1 | -1.158 | 1.335 | -1.629 |
| C2 | -0.895 | 0.740 | -0.530 |
| C3 | -1.617 | 1.247 | 0.699 |
| C4 | -1.167 | 2.641 | 1.049 |
| F5 | 0.145 | 2.622 | 1.427 |
| F6 | -1.874 | 3.101 | 2.113 |
| C7 | 0.059 | -0.389 | -0.391 |
| C8 | 0.187 | -1.322 | -1.423 |
| C9 | 1.098 | -2.366 | -1.333 |
| C10 | 1.882 | -2.457 | -0.197 |
| F11 | 2.765 | -3.460 | -0.103 |
| C12 | 1.783 | -1.555 | 0.846 |
| C13 | 0.857 | -0.525 | 0.747 |
| H14 | -0.595 | 0.955 | -2.389 |
| H15 | -2.681 | 1.292 | 0.475 |
| H16 | -1.470 | 0.608 | 1.568 |
| H17 | -1.270 | 3.345 | 0.227 |
| H18 | -0.447 | -1.246 | -2.295 |
| H19 | 1.198 | -3.102 | -2.116 |
| H20 | 2.420 | -1.663 | 1.710 |
| H21 | 0.782 | 0.196 | 1.549 |

Bonds of each atom but hydrogen, with their lengths:
N1: C2 1.277, H14 1.019
C2: N1 1.277, C3 1.513, C7 1.485
C3: C2 1.513, C4 1.506, H15 1.088, H16 1.089
C4: C3 1.506, F5 1.365, F6 1.358, H17 1.087
F5: C4 1.365
F6: C4 1.358
C7: C2 1.485, C8 1.397, C13 1.397
C8: C7 1.397, C9 1.389, H18 1.081
C9: C8 1.389, C10 1.383, H19 1.079
C10: C9 1.383, F11 1.340, C12 1.382
F11: C10 1.340
C12: C10 1.382, C13 1.389, H20 1.079
C13: C7 1.397, C12 1.389, H21 1.081

Double bond: N1=C2
Aromatic bonds: C7:C8, C7:C13, C8:C9, C9:C10, C10:C12, C12:C13

SMILES: N=C(CC(F)F)c1ccc(F)cc1

| atom | x (Å) | y (Å) | z (Å) |
| --- | --- | --- | --- |
| C1 | -0.819 | -0.988 | 1.767 |
| N2 | -1.303 | -0.425 | 0.518 |
| C3 | -1.393 | 1.031 | 0.461 |
| C4 | -0.043 | 1.684 | 0.313 |
| C5 | 0.521 | 2.414 | 1.353 |
| C6 | 1.776 | 3.002 | 1.218 |
| C7 | 2.463 | 2.848 | 0.024 |
| Cl8 | 4.023 | 3.578 | -0.161 |
| C9 | 1.920 | 2.123 | -1.031 |
| C10 | 0.668 | 1.544 | -0.881 |
| C11 | -1.538 | -1.133 | -0.610 |
| O12 | -1.750 | -0.598 | -1.696 |
| C13 | -1.493 | -2.645 | -0.519 |
| C14 | -0.087 | -3.136 | -0.837 |
| N15 | 0.349 | -2.786 | -2.071 |
| O16 | 0.571 | -3.782 | -0.044 |
| H17 | 0.005 | -0.373 | 2.127 |
| H18 | -0.438 | -1.994 | 1.626 |
| H19 | -1.606 | -0.995 | 2.523 |
| H20 | -1.872 | 1.369 | 1.381 |
| H21 | -2.032 | 1.280 | -0.382 |
| H22 | -0.023 | 2.534 | 2.282 |
| H23 | 2.215 | 3.570 | 2.025 |
| H24 | 2.472 | 2.025 | -1.953 |
| H25 | 0.228 | 0.982 | -1.694 |
| H26 | -1.778 | -3.040 | 0.448 |
| H27 | -2.180 | -3.009 | -1.280 |
| H28 | -0.171 | -2.108 | -2.604 |
| H29 | 1.308 | -2.971 | -2.301 |

Bonds of each atom but hydrogen, with their lengths:
C1: N2 1.453, H17 1.089, H18 1.085, H19 1.091
N2: C1 1.453, C3 1.460, C11 1.352
C3: N2 1.460, C4 1.507, H20 1.091, H21 1.087
C4: C3 1.507, C5 1.390, C10 1.397
C5: C4 1.390, C6 1.392, H22 1.083
C6: C5 1.392, C7 1.386, H23 1.080
C7: C6 1.386, Cl8 1.732, C9 1.391
Cl8: C7 1.732
C9: C7 1.391, C10 1.388, H24 1.079
C10: C4 1.397, C9 1.388, H25 1.082
C11: N2 1.352, O12 1.229, C13 1.515
O12: C11 1.229
C13: C11 1.515, C14 1.523, H26 1.083, H27 1.088
C14: C13 1.523, N15 1.355, O16 1.216
N15: C14 1.355, H28 1.007, H29 1.003
O16: C14 1.216

Double bonds: C11=O12, C14=O16
Aromatic bonds: C4:C5, C4:C10, C5:C6, C6:C7, C7:C9, C9:C10

SMILES: CN(Cc1ccc(Cl)cc1)C(=O)CC(N)=O

| atom | x (Å) | y (Å) | z (Å) |
| --- | --- | --- | --- |
| O1 | 0.432 | 0.611 | 1.638 |
| C2 | -0.470 | 0.290 | 0.905 |
| O3 | -1.765 | 0.520 | 1.144 |
| N4 | -0.266 | -0.422 | -0.263 |
| Br5 | -1.617 | -0.555 | -1.522 |
| C6 | 1.061 | -0.489 | -0.780 |
| Cl7 | 1.526 | 0.962 | -1.728 |
| H8 | -1.795 | 0.972 | 1.995 |
| H9 | 1.151 | -1.339 | -1.444 |
| H10 | 1.745 | -0.550 | 0.058 |

Bonds of each atom but hydrogen, with their lengths:
O1: C2 1.206
C2: O1 1.206, O3 1.337, N4 1.383
O3: C2 1.337, H8 0.964
N4: C2 1.383, Br5 1.851, C6 1.426
Br5: N4 1.851
C6: N4 1.426, Cl7 1.795, H9 1.082, H10 1.083
Cl7: C6 1.795

Double bond: O1=C2

SMILES: O=C(O)N(Br)CCl